Bond strengths (calculated, gas phase, 298.15 K, from a machine-learned potential, ±2 kJ/mol):

**CP(C)C1CC=CC(=O)C1**

bond: radicals formed; bond dissociation enthalpy (kJ/mol)
C-P: C[P]C + O=C1C=CC[CH]C1; 296.1
C-P: [CH3] (methyl radical) + C[P]C1CC=CC(=O)C1; 312.5
C-H: CP(C)C1[CH]C=CC(=O)C1 + [H] (hydrogen atom); 341.0
C-H: CP(C)C1[CH]C(=O)C=CC1 + [H] (hydrogen atom); 383.0
C-H: CP(C)[C]1CC=CC(=O)C1 + [H] (hydrogen atom); 393.0
C-H: [CH2]P(C)C1CC=CC(=O)C1 + [H] (hydrogen atom); 408.1
C-H: CP(C)C1C[C]=CC(=O)C1 + [H] (hydrogen atom); 451.7
C-H: CP(C)C1CC=[C]C(=O)C1 + [H] (hydrogen atom); 472.2

**CS(=O)(=O)C1CC=CC(=O)C1**

C-S: C[S](=O)=O + O=C1C=CC[CH]C1; 294.2
C-S: [CH3] (methyl radical) + O=C1C=CCC([S](=O)=O)C1; 302.0
C-H: CS(=O)(=O)C1[CH]C=CC(=O)C1 + [H] (hydrogen atom); 346.3
C-H: CS(=O)(=O)C1[CH]C(=O)C=CC1 + [H] (hydrogen atom); 389.9
C-H: CS(=O)(=O)[C]1CC=CC(=O)C1 + [H] (hydrogen atom); 407.6
C-H: [CH2]S(=O)(=O)C1CC=CC(=O)C1 + [H] (hydrogen atom); 438.9
C-H: CS(=O)(=O)C1C[C]=CC(=O)C1 + [H] (hydrogen atom); 455.8
C-H: CS(=O)(=O)C1CC=[C]C(=O)C1 + [H] (hydrogen atom); 475.3

**C[Si](C)(C)C1CC=CC(=O)C1**

C-H: C[Si](C)(C)C1[CH]C=CC(=O)C1 + [H] (hydrogen atom); 332.7
C-Si: C[Si](C)C + O=C1C=CC[CH]C1; 364.4
C-H: C[Si](C)(C)C1[CH]C(=O)C=CC1 + [H] (hydrogen atom); 373.0
C-Si: [CH3] (methyl radical) + C[Si](C)C1CC=CC(=O)C1; 389.1
C-H: C[Si](C)(C)[C]1CC=CC(=O)C1 + [H] (hydrogen atom); 394.1
C-H: [CH2][Si](C)(C)C1CC=CC(=O)C1 + [H] (hydrogen atom); 422.7
C-H: C[Si](C)(C)C1C[C]=CC(=O)C1 + [H] (hydrogen atom); 449.5
C-H: C[Si](C)(C)C1CC=[C]C(=O)C1 + [H] (hydrogen atom); 470.7